Calculated proton affinities (gas phase, 298.15 K, ±0.02 eV)

CN(C)C1OCCC1N:

ion formed	atom	proton affinity (eV)
C[NH+](C)C1OCCC1N	N	10.262
CN(C)C1OCCC1[NH3+]	N	9.863

C#CN=CC=COc1ccccc1:

ion formed	atom	proton affinity (eV)
C#C[NH+]=CC=COc1ccccc1	N	9.694